**Computed conformers (gas phase, atoms numbered as in the SMILES, hydrogens last, machine-learned potential, ±0.4 kJ/mol)**

**CP(C)[C@H](Br)CCC(=O)O**

conformer: shape | relative energy (kJ/mol)
1: C1-P2-C4-Br5 51°; P2-C4-C6-C7 -172°; C4-C6-C7-C8 64°; C6-C7-C8-O9 4°; C7-C8-O10-H22 -180° | 0.0
2: C1-P2-C4-Br5 -67°; P2-C4-C6-C7 -174°; C4-C6-C7-C8 69°; C6-C7-C8-O9 5°; C7-C8-O10-H22 -179° | 2.0
3: C1-P2-C4-Br5 54°; P2-C4-C6-C7 -167°; C4-C6-C7-C8 180°; C6-C7-C8-O9 7°; C7-C8-O10-H22 -179° | 2.9
4: C1-P2-C4-Br5 -64°; P2-C4-C6-C7 56°; C4-C6-C7-C8 -86°; C6-C7-C8-O9 -23°; C7-C8-O10-H22 178° | 5.3
5: C1-P2-C4-Br5 51°; P2-C4-C6-C7 -64°; C4-C6-C7-C8 -178°; C6-C7-C8-O9 -6°; C7-C8-O10-H22 179° | 6.8

**CP(C)[C@H](Br)CCF**

1: C1-P2-C4-Br5 -51°; P2-C4-C6-C7 -167°; C4-C6-C7-F8 60° | 0.0
2: C1-P2-C4-Br5 -167°; P2-C4-C6-C7 -173°; C4-C6-C7-F8 62° | 4.0
3: C1-P2-C4-Br5 -49°; P2-C4-C6-C7 -167°; C4-C6-C7-F8 176° | 4.4
4: C1-P2-C4-Br5 -60°; P2-C4-C6-C7 66°; C4-C6-C7-F8 -73° | 7.2
5: C1-P2-C4-Br5 -167°; P2-C4-C6-C7 -176°; C4-C6-C7-F8 175° | 9.0

**CP(C)[C@H](Br)CCN**

1: C1-P2-C4-Br5 -50°; P2-C4-C6-C7 -163°; C4-C6-C7-N8 60°; C6-C7-N8-H20 75° | 0.0
2: C1-P2-C4-Br5 -50°; P2-C4-C6-C7 -173°; C4-C6-C7-N8 55°; C6-C7-N8-H20 -69° | 3.1
3: C1-P2-C4-Br5 -54°; P2-C4-C6-C7 -70°; C4-C6-C7-N8 -62°; C6-C7-N8-H20 -71° | 4.0
4: C1-P2-C4-Br5 -166°; P2-C4-C6-C7 -170°; C4-C6-C7-N8 63°; C6-C7-N8-H20 75° | 5.0
5: C1-P2-C4-Br5 -50°; P2-C4-C6-C7 -166°; C4-C6-C7-N8 177°; C6-C7-N8-H20 70° | 5.5

**CP(C)[C@H](Br)CCO**

1: C1-P2-C4-Br5 -51°; P2-C4-C6-C7 -59°; C4-C6-C7-O8 79°; C6-C7-O8-H20 -70° | 0.0
2: C1-P2-C4-Br5 54°; P2-C4-C6-C7 -163°; C4-C6-C7-O8 58°; C6-C7-O8-H20 68° | 2.8
3: C1-P2-C4-Br5 -67°; P2-C4-C6-C7 -173°; C4-C6-C7-O8 61°; C6-C7-O8-H20 -172° | 4.7
4: C1-P2-C4-Br5 -49°; P2-C4-C6-C7 -167°; C4-C6-C7-O8 177°; C6-C7-O8-H20 174° | 6.1
5: C1-P2-C4-Br5 53°; P2-C4-C6-C7 -165°; C4-C6-C7-O8 175°; C6-C7-O8-H20 74° | 6.8